Bonds broken and formed (calculated, isolated molecules, 298.15 K, bond dissociation enthalpies in kJ/mol, ±1.8 kJ/mol)

NCC(N)=S + C -> CCC(N)=S + N: ΔH -14.1 kJ/mol
  broken: C-N in NCC(N)=S 330.9, C-H in C 438.0
  formed: C-C in CCC(N)=S 334.4, N-H in N 448.6